## Reaction enthalpies from bond strengths, calculated (gas phase, 298.15 K, bond dissociation enthalpies in kcal/mol, ±0.4 kcal/mol)

O=C=NCCl + chloromethane (CCl) -> CN=C=O + dichloromethane (ClCCl)
Broken: N-C in O=C=NCCl 88.0, C-Cl in chloromethane (CCl) 83.6
Formed: N-C in CN=C=O 90.5, C-Cl in dichloromethane (ClCCl) 78.8
ΔH = 171.6 - 169.3 = 2.3 kcal/mol

O=C=NC[SiH3] + chloromethane (CCl) -> methane (C) + O=C=NC([SiH3])Cl
Broken: H-C in O=C=NC[SiH3] 89.6, C-Cl in chloromethane (CCl) 83.6
Formed: H-C in methane (C) 104.7, C-Cl in O=C=NC([SiH3])Cl 72.8
ΔH = 173.2 - 177.5 = -4.3 kcal/mol